# Conformers, calculated (isolated molecules, atoms numbered as in the SMILES, hydrogens last, ±0.4 kJ/mol)

## CC(C)(C)[C@H]1CCC[C@H]1[N+](=O)[O-]

conformer	shape	relative energy (kJ/mol)
1	C1-C2-C5-C6 -179°; C8-C9-N10-O11 -136°	0.00
2	C1-C2-C5-C6 59°; C8-C9-N10-O11 29°	16.76

## CC(C)(C)[C@H]1CCC[C@@H]1[N+](=O)[O-]

conformer	shape	relative energy (kJ/mol)
1	C1-C2-C5-C6 59°; C8-C9-N10-O11 -57°	0.00
2	C1-C2-C5-C6 -176°; C8-C9-N10-O11 109°	2.25